**Bonds broken and formed, calculated (isolated molecules, 298.15 K, bond dissociation enthalpies in kJ/mol, from a machine-learned potential, ±2 kJ/mol)**

CC(=O)CNC(=O)Nc1ccc(N)cc1 + hydrogen fluoride (F) → Nc1ccc(F)cc1 + CC(=O)CNC(N)=O; broken C-N in CC(=O)CNC(=O)Nc1ccc(N)cc1 442.5, F-H in hydrogen fluoride (F) 570.3; formed C-F in Nc1ccc(F)cc1 528.7, N-H in CC(=O)CNC(N)=O 453.1; ΔH 1012.8 - 981.8 = 31.0 kJ/mol

CC(=O)NC(=O)N[N+](=O)[O-] + hydrogen ([H][H]) → N[N+](=O)[O-] + CC(=O)NC=O; broken N-C in CC(=O)NC(=O)N[N+](=O)[O-] 379.0, H-H in hydrogen ([H][H]) 435.4; formed N-H in N[N+](=O)[O-] 443.7, C-H in CC(=O)NC=O 394.1; ΔH 814.4 - 837.8 = -23.4 kJ/mol